# Vibrations of CN(C)[C@@H]1C[C@@H](NCc2ccoc2)[C@@H]2CCNC[C@@H]2N1, C15H26N4O, calculated (gas phase, harmonic)

Harmonic vibrations (cm^-1): 26, 30, 43, 51, 84, 98, 106, 136, 170, 215, 224, 240, 257, 275, 280, 300, 303, 307, 348, 371, 396, 444, 456, 468, 485, 506, 549, 591, 615, 634, 666, 717, 741, 752, 771, 796, 804, 808, 840, 861, 872, 888, 894, 904, 929, 940, 972, 981, 995, 1010, 1039, 1046, 1048, 1067, 1069, 1080, 1093, 1108, 1122, 1132, 1138, 1150, 1166, 1172, 1187, 1192, 1202, 1214, 1226, 1240, 1250, 1268, 1274, 1280, 1294, 1308, 1323, 1332, 1338, 1357, 1360, 1370, 1376, 1390, 1393, 1401, 1409, 1414, 1423, 1428, 1436, 1462, 1468, 1482, 1484, 1489, 1491, 1493, 1497, 1504, 1508, 1512, 1514, 1525, 1546, 1648, 2916, 2939, 2943, 2952, 2972, 3005, 3019, 3022, 3025, 3028, 3042, 3049, 3068, 3069, 3076, 3078, 3085, 3088, 3118, 3139, 3262, 3275, 3291, 3497, 3501, 3514
Zero-point energy: 258.5 kcal/mol
Entropy at 298.15 K (vibrations below 60 cm^-1 counted as 60): 585.0 J/(mol K)
Rotational constants (GHz): 0.466, 0.185, 0.144